# Acidities (calculated, isolated molecules, 298.15 K, ±0.02 eV)

## CC(=O)CNC(=O)CC(C)=O

ion formed	atom	deprotonation enthalpy (eV)
CC(=O)[CH-]C(=O)NCC(C)=O	C	14.479
CC(=O)C[N-]C(=O)CC(C)=O	N	14.944
[CH2-]C(=O)CC(=O)NCC(C)=O	C	14.978
CC(=O)[CH-]NC(=O)CC(C)=O	C	15.124
[CH2-]C(=O)CNC(=O)CC(C)=O	C	15.286

## CC(=O)CNC(=O)CC(F)(F)F

ion formed	atom	deprotonation enthalpy (eV)
CC(=O)C[N-]C(=O)CC(F)(F)F	N	14.855
CC(=O)[CH-]NC(=O)CC(F)(F)F	C	15.087
CC(=O)CNC(=O)[CH-]C(F)(F)F	C	15.178
[CH2-]C(=O)CNC(=O)CC(F)(F)F	C	15.235

## CC(=O)CNC(=O)CC(N)=O

ion formed	atom	deprotonation enthalpy (eV)
CC(=O)C[N-]C(=O)CC(N)=O	N	14.769
CC(=O)CNC(=O)[CH-]C(N)=O	C	14.871
CC(=O)CNC(=O)CC([NH-])=O	N	14.876
CC(=O)[CH-]NC(=O)CC(N)=O	C	14.984
[CH2-]C(=O)CNC(=O)CC(N)=O	C	15.163